Computed forces (±0.009 eV/Å), one bond to hydrogen stretched or pressed. Atoms in the order of the SMILES, hydrogens last

| molecule | bond | relaxed length (Å) | length (Å) | force on H, away from its neighbour (eV/Å) | energy above the relaxed shape (eV) |
| --- | --- | --- | --- | --- | --- |
| COC(CB(O)O)(OC)C(C)C | C1–H15 | 1.090 | 0.960 | 6.327 | 0.363 |